# Reaction enthalpies from bond strengths (calculated, isolated molecules, 298.15 K, bond dissociation enthalpies in kJ/mol, ±2 kJ/mol)

CN(CC=O)C(=O)CO + ClCl → O=CCN(CCl)C(=O)CO + Cl: ΔH -124 kJ/mol
  broken: C-H in CN(CC=O)C(=O)CO 394, Cl-Cl in ClCl 242
  formed: C-Cl in O=CCN(CCl)C(=O)CO 329, H-Cl in Cl 431